Calculated vibrations of N#C/C=C\[C@@H](N)O, C4H6N2O (gas phase, harmonic)

Harmonic vibrations (cm^-1): 28, 121, 206, 257, 324, 348, 377, 445, 547, 601, 695, 766, 850, 905, 990, 999, 1060, 1136, 1185, 1265, 1298, 1376, 1423, 1458, 1649, 1679, 2273, 3044, 3182, 3213, 3499, 3597, 3819
Zero-point energy: 2.766 eV
Entropy at 298.15 K (vibrations below 60 cm^-1 counted as 60): 357.3 J/(mol K)
Rotational constants (GHz): 4.981, 1.574, 1.444